Calculated vibrations (isolated molecules, harmonic):

CO[C@@]1([C@H](C)Br)C[C@@](Cl)(C(=O)O)c2c1cc(C#N)nc2Cl, C13H11BrCl2N2O3

Vibrational wavenumbers, cm⁻¹: 31, 41, 53, 54, 60, 86, 104, 106, 133, 144, 154, 162, 189, 191, 204, 241, 255, 264, 290, 299, 332, 365, 380, 409, 419, 450, 468, 473, 501, 508, 571, 594, 628, 643, 647, 665, 679, 693, 780, 784, 823, 836, 889, 906, 938, 961, 984, 1024, 1035, 1067, 1081, 1132, 1142, 1154, 1179, 1181, 1199, 1226, 1236, 1250, 1273, 1279, 1317, 1335, 1351, 1393, 1408, 1425, 1459, 1473, 1489, 1493, 1503, 1506, 1517, 1611, 1628, 1801, 2289, 3030, 3045, 3096, 3100, 3105, 3125, 3147, 3152, 3157, 3209, 3762
Zero-point energy: 590.8 kJ/mol
Entropy at 298.15 K (vibrations below 60 cm^-1 counted as 60): 633.4 J/(mol K)
Rotational constants (GHz): 0.281, 0.177, 0.135

CO[C@@]1([C@H](C)Br)C[C@](Cl)(C(=O)O)c2c1cc(C#N)nc2Cl, C13H11BrCl2N2O3

Vibrational wavenumbers, cm⁻¹: 32, 40, 54, 57, 62, 97, 106, 117, 134, 144, 153, 172, 174, 198, 203, 221, 250, 259, 293, 302, 349, 357, 377, 407, 416, 449, 473, 475, 505, 506, 570, 592, 626, 641, 654, 663, 680, 693, 780, 784, 825, 834, 890, 906, 932, 967, 982, 1020, 1051, 1060, 1083, 1132, 1142, 1154, 1182, 1184, 1201, 1226, 1238, 1251, 1260, 1279, 1318, 1347, 1348, 1393, 1408, 1427, 1458, 1471, 1486, 1490, 1504, 1509, 1514, 1610, 1628, 1804, 2290, 3022, 3049, 3090, 3094, 3106, 3127, 3148, 3155, 3157, 3210, 3759
Zero-point energy: 590.9 kJ/mol
Entropy at 298.15 K (vibrations below 60 cm^-1 counted as 60): 631.7 J/(mol K)
Rotational constants (GHz): 0.279, 0.178, 0.136

CO[C@@]1(C(C)C)C[C@@H](CSc2ccc3ncnnc3c2)CCCS1, C18H25N3OS2

Vibrational wavenumbers, cm⁻¹: 9, 13, 20, 52, 72, 94, 113, 119, 165, 171, 177, 182, 207, 213, 219, 224, 236, 243, 250, 284, 292, 314, 325, 333, 345, 366, 394, 400, 402, 427, 436, 459, 482, 497, 533, 539, 547, 576, 638, 639, 661, 674, 682, 764, 789, 791, 807, 817, 832, 858, 876, 899, 901, 908, 917, 939, 946, 965, 974, 986, 988, 994, 1028, 1031, 1033, 1072, 1084, 1088, 1102, 1116, 1145, 1147, 1154, 1163, 1176, 1183, 1194, 1201, 1216, 1234, 1245, 1260, 1264, 1271, 1282, 1310, 1316, 1335, 1345, 1355, 1367, 1377, 1391, 1401, 1405, 1406, 1416, 1419, 1428, 1456, 1458, 1461, 1467, 1473, 1486, 1491, 1493, 1502, 1505, 1513, 1516, 1518, 1528, 1544, 1600, 1646, 3019, 3020, 3027, 3032, 3035, 3038, 3040, 3043, 3052, 3054, 3065, 3080, 3084, 3087, 3092, 3107, 3111, 3112, 3124, 3127, 3134, 3190, 3205, 3208, 3210
Zero-point energy: 1076.0 kJ/mol
Entropy at 298.15 K (vibrations below 60 cm^-1 counted as 60): 662.1 J/(mol K)
Rotational constants (GHz): 0.331, 0.120, 0.113

CO[C@@]1(C(C)C)C[C@H](CSc2ccc3ncnnc3c2)CCCS1, C18H25N3OS2

Vibrational wavenumbers, cm⁻¹: 16, 20, 30, 47, 73, 83, 102, 111, 134, 165, 175, 177, 193, 196, 211, 226, 236, 246, 261, 268, 302, 320, 342, 342, 362, 369, 395, 399, 402, 407, 445, 449, 475, 484, 529, 531, 540, 565, 641, 659, 668, 668, 694, 757, 789, 794, 805, 826, 838, 848, 856, 888, 902, 905, 917, 944, 958, 960, 975, 983, 984, 993, 1017, 1034, 1041, 1066, 1077, 1083, 1109, 1125, 1134, 1142, 1146, 1166, 1166, 1181, 1196, 1206, 1212, 1231, 1246, 1262, 1267, 1272, 1284, 1310, 1322, 1326, 1340, 1350, 1369, 1375, 1383, 1402, 1406, 1412, 1417, 1422, 1427, 1461, 1467, 1469, 1473, 1480, 1486, 1494, 1496, 1503, 1506, 1511, 1516, 1518, 1530, 1542, 1599, 1648, 2996, 3017, 3027, 3033, 3036, 3038, 3039, 3046, 3050, 3053, 3080, 3091, 3093, 3094, 3100, 3105, 3106, 3113, 3135, 3137, 3139, 3181, 3209, 3210, 3219
Zero-point energy: 1075.7 kJ/mol
Entropy at 298.15 K (vibrations below 60 cm^-1 counted as 60): 666.7 J/(mol K)
Rotational constants (GHz): 0.331, 0.134, 0.123

COC1(C(C)C)CCCCC1, C10H20O

Vibrational wavenumbers, cm⁻¹: 47, 91, 124, 184, 197, 222, 223, 245, 283, 303, 319, 343, 387, 413, 437, 484, 499, 538, 580, 694, 788, 837, 860, 891, 923, 931, 942, 946, 967, 980, 1050, 1054, 1086, 1102, 1126, 1138, 1146, 1176, 1184, 1198, 1216, 1220, 1267, 1287, 1310, 1313, 1358, 1362, 1374, 1384, 1390, 1391, 1405, 1406, 1422, 1473, 1480, 1488, 1490, 1494, 1498, 1501, 1506, 1514, 1516, 1517, 1525, 3007, 3012, 3019, 3035, 3038, 3038, 3039, 3043, 3047, 3068, 3073, 3076, 3087, 3089, 3098, 3107, 3110, 3125, 3126, 3132
Zero-point energy: 756.1 kJ/mol
Entropy at 298.15 K (vibrations below 60 cm^-1 counted as 60): 442.6 J/(mol K)
Rotational constants (GHz): 1.523, 0.894, 0.786

CO[C@@]1([C@@H](C)CF)C[C@@H](Cl)SS[C@@H](B(O)O)C1, C9H17BClFO3S2

Vibrational wavenumbers, cm⁻¹: 21, 46, 67, 78, 90, 99, 103, 128, 143, 169, 178, 194, 208, 242, 244, 258, 275, 277, 301, 321, 343, 381, 412, 459, 466, 483, 511, 526, 538, 556, 569, 642, 656, 675, 705, 731, 756, 850, 890, 903, 921, 956, 959, 986, 1023, 1031, 1044, 1070, 1104, 1122, 1126, 1136, 1153, 1172, 1181, 1186, 1227, 1232, 1247, 1272, 1300, 1308, 1331, 1350, 1365, 1373, 1395, 1402, 1409, 1433, 1435, 1474, 1478, 1493, 1507, 1510, 1512, 1521, 1522, 3017, 3033, 3042, 3050, 3050, 3055, 3077, 3082, 3094, 3094, 3103, 3109, 3120, 3137, 3145, 3860, 3870
Zero-point energy: 710.0 kJ/mol
Entropy at 298.15 K (vibrations below 60 cm^-1 counted as 60): 596.8 J/(mol K)
Rotational constants (GHz): 0.370, 0.297, 0.214